Enthalpies of homolysis (computed, isolated molecules, 298.15 K, some bonds left out, machine-learned potential, ±0.5 kcal/mol)

CCC1=CC(S)C1

bond,radicals formed,enthalpy of homolysis (kcal/mol)
C-S,CCC1=C[CH]C1 + [SH] (sulfanyl radical),67.6
C-C,[CH3] (methyl radical) + [CH2]C1=CC(S)C1,74.9
C-H,C[CH]C1=CC(S)C1 + [H] (hydrogen atom),84.1
S-H,CCC1=CC([S])C1 + [H] (hydrogen atom),87.1
C-H,CCC1=C[C](S)C1 + [H] (hydrogen atom),88.3
C-H,CCC1=CC(S)[CH]1 + [H] (hydrogen atom),91.4
C-H,[CH2]CC1=CC(S)C1 + [H] (hydrogen atom),102.2
C-C,[CH2]C (ethyl radical) + SC1C=[C]C1,104.0
C-H,CCC1=[C]C(S)C1 + [H] (hydrogen atom),112.7

CC(F)CCC(=O)O

bond,radicals formed,enthalpy of homolysis (kcal/mol)
C-C,[CH2]C(C)F + [CH2]C(=O)O,88.2
C-C,C[CH]F + [CH2]CC(=O)O,92.1
C-C,[CH3] (methyl radical) + O=C(O)CC[CH]F,93.1
C-C,[CH2]CC(C)F + O=[C]O,93.9
C-H,CC(F)C[CH]C(=O)O + [H] (hydrogen atom),95.0
C-H,C[C](F)CCC(=O)O + [H] (hydrogen atom),99.0
C-H,CC(F)[CH]CC(=O)O + [H] (hydrogen atom),101.2
C-H,[CH2]C(F)CCC(=O)O + [H] (hydrogen atom),103.3
C-O,CC(F)CC[C]=O + [OH] (hydroxyl radical),109.9
O-H,CC(F)CCC([O])=O + [H] (hydrogen atom),110.2
C-F,C[CH]CCC(=O)O + [F] (fluorine atom),116.0

OB(O)C1CCNC1

bond,radicals formed,enthalpy of homolysis (kcal/mol)
C-H,OB(O)C1C[CH]NC1 + [H] (hydrogen atom),91.8
C-H,OB(O)[C]1CCNC1 + [H] (hydrogen atom),92.5
C-H,OB(O)C1[CH]NCC1 + [H] (hydrogen atom),92.7
N-H,OB(O)C1CC[N]C1 + [H] (hydrogen atom),95.2
C-H,OB(O)C1[CH]CNC1 + [H] (hydrogen atom),95.9
C-B,O[B]O + [CH]1CCNC1,100.1
O-H,[O]B(O)C1CCNC1 + [H] (hydrogen atom),114.3
B-O,[OH] (hydroxyl radical) + O[B]C1CCNC1,150.5

C=C(C)CC(=O)OO

bond,radicals formed,enthalpy of homolysis (kcal/mol)
O-O,C=C(C)CC([O])=O + [OH] (hydroxyl radical),45.7
C-O,C=C(C)C[C]=O + [O]O,82.0
C-H,C=C(C)[CH]C(=O)OO + [H] (hydrogen atom),83.1
C-H,[CH2]C(=C)CC(=O)OO + [H] (hydrogen atom),89.0
C-C,C=[C]C + [CH2]C(=O)OO,94.5
O-H,C=C(C)CC(=O)O[O] + [H] (hydrogen atom),96.6
C-C,C=[C]CC(=O)OO + [CH3] (methyl radical),101.0
C-H,[CH]=C(C)CC(=O)OO + [H] (hydrogen atom),112.5